**Conformers, computed (gas phase, atoms numbered as in the SMILES, hydrogens last, from a machine-learned potential, ±0.4 kJ/mol)**

FC(F)[C@@H]1CCCCOC1

conformer	shape	energy above the lowest (kJ/mol)
1	F1-C2-C4-C5 -64°	0.00
2	F1-C2-C4-C5 -64°	2.63
3	F1-C2-C4-C5 66°	4.51
4	F1-C2-C4-C5 61°	9.14
5	F1-C2-C4-C5 180°	14.17

FC(F)[C@@H]1CCCN1

conformer	shape	energy above the lowest (kJ/mol)
1	F1-C2-C4-C5 180°	0.00
2	F1-C2-C4-C5 60°	4.72
3	F1-C2-C4-C5 -58°	5.15
4	F1-C2-C4-C5 -68°	5.26
5	F1-C2-C4-C5 175°	8.07